Bonds broken and formed (computed, gas phase, 298.15 K, bond dissociation enthalpies in kcal/mol, ±0.5 kcal/mol)

CCN=CCc1ccccc1 + Cl → CCl + CN=CCc1ccccc1; broken C-C in CCN=CCc1ccccc1 78.9, Cl-H in Cl 103.0; formed C-Cl in CCl 83.6, C-H in CN=CCc1ccccc1 89.1; ΔH 181.9 - 172.7 = 9.2 kcal/mol